# Calculated bond lengths and angles (gas phase, atoms numbered as in the SMILES, hydrogens last)

## CCc1ncc2cccc(C(=O)O)c2c1N

| bond | length (Å) |
| --- | --- |
| C1-C2 | 1.530 |
| C2-C3 | 1.503 |
| C3:N4 | 1.354 |
| N4:C5 | 1.309 |
| C5:C6 | 1.412 |
| C6:C7 | 1.414 |
| C7:C8 | 1.366 |
| C8:C9 | 1.406 |
| C9:C10 | 1.381 |
| C10-C11 | 1.486 |
| C11=O12 | 1.210 |
| C11-O13 | 1.345 |
| C10:C14 | 1.436 |
| C14:C15 | 1.431 |
| C15-N16 | 1.391 |
| C15:C3 | 1.395 |
| C14:C6 | 1.420 |

| angle | value (degrees) |
| --- | --- |
| C1-C2-C3 | 112.1 |
| C2-C3-N4 | 114.8 |
| C2-C3-C15 | 121.6 |
| N4-C3-C15 | 123.6 |
| C3-N4-C5 | 118.4 |
| N4-C5-C6 | 123.6 |
| C5-C6-C7 | 119.3 |
| C5-C6-C14 | 119.3 |
| C7-C6-C14 | 121.4 |
| C6-C7-C8 | 120.7 |
| C7-C8-C9 | 119.0 |
| C8-C9-C10 | 122.0 |
| C9-C10-C11 | 114.4 |
| C9-C10-C14 | 120.3 |

## CCc1nccc(B(O)O)c1/C=C/[C@@H]1CO[C@@H](C)C1

| bond | length (Å) |
| --- | --- |
| C1-C2 | 1.528 |
| C2-C3 | 1.505 |
| C3:N4 | 1.337 |
| N4:C5 | 1.334 |
| C5:C6 | 1.384 |
| C6:C7 | 1.398 |
| C7-B8 | 1.578 |
| B8-O9 | 1.361 |
| B8-O10 | 1.362 |
| C7:C11 | 1.404 |
| C11-C12 | 1.488 |
| C12=C13 | 1.337 |
| C13-C14 | 1.504 |
| C14-C15 | 1.523 |
| C15-O16 | 1.425 |
| O16-C17 | 1.436 |
| C17-C18 | 1.510 |
| C17-C19 | 1.525 |
| C11:C3 | 1.408 |
| C19-C14 | 1.536 |

| angle | value (degrees) |
| --- | --- |
| C1-C2-C3 | 111.5 |
| C2-C3-N4 | 115.5 |
| C2-C3-C11 | 121.9 |
| N4-C3-C11 | 122.5 |
| C3-N4-C5 | 118.2 |
| N4-C5-C6 | 123.3 |
| C5-C6-C7 | 119.7 |
| C6-C7-B8 | 117.9 |
| C6-C7-C11 | 117.2 |
| B8-C7-C11 | 124.9 |
| C7-B8-O9 | 124.9 |
| C7-B8-O10 | 116.8 |
| O9-B8-O10 | 118.3 |
| C7-C11-C12 | 121.7 |

## CCc1nccc(B(O)O)c1/C=C\[C@@H]1CO[C@@H](C)C1

| bond | length (Å) |
| --- | --- |
| C1-C2 | 1.528 |
| C2-C3 | 1.504 |
| C3:N4 | 1.337 |
| N4:C5 | 1.334 |
| C5:C6 | 1.385 |
| C6:C7 | 1.398 |
| C7-B8 | 1.579 |
| B8-O9 | 1.362 |
| B8-O10 | 1.360 |
| C7:C11 | 1.406 |
| C11-C12 | 1.489 |
| C12=C13 | 1.340 |
| C13-C14 | 1.497 |
| C14-C15 | 1.527 |
| C15-O16 | 1.421 |
| O16-C17 | 1.436 |
| C17-C18 | 1.512 |
| C17-C19 | 1.531 |
| C11:C3 | 1.407 |
| C19-C14 | 1.536 |

| angle | value (degrees) |
| --- | --- |
| C1-C2-C3 | 111.0 |
| C2-C3-N4 | 115.2 |
| C2-C3-C11 | 122.0 |
| N4-C3-C11 | 122.7 |
| C3-N4-C5 | 118.1 |
| N4-C5-C6 | 123.3 |
| C5-C6-C7 | 119.8 |
| C6-C7-B8 | 117.6 |
| C6-C7-C11 | 117.1 |
| B8-C7-C11 | 125.4 |
| C7-B8-O9 | 116.6 |
| C7-B8-O10 | 125.3 |
| O9-B8-O10 | 118.1 |
| C7-C11-C12 | 122.3 |

## CCc1nccc(S(=O)(=O)[C@@]23CCC[C@@H]2C3)c1NC

| bond | length (Å) |
| --- | --- |
| C1-C2 | 1.528 |
| C2-C3 | 1.508 |
| C3:N4 | 1.332 |
| N4:C5 | 1.335 |
| C5:C6 | 1.381 |
| C6:C7 | 1.391 |
| C7-S8 | 1.771 |
| S8=O9 | 1.432 |
| S8=O10 | 1.443 |
| S8-C11 | 1.748 |
| C11-C12 | 1.515 |
| C12-C13 | 1.537 |
| C13-C14 | 1.536 |
| C14-C15 | 1.514 |
| C15-C16 | 1.499 |
| C7:C17 | 1.410 |
| C17-N18 | 1.385 |
| N18-C19 | 1.458 |
| C17:C3 | 1.424 |
| C15-C11 | 1.513 |
| C16-C11 | 1.507 |

| angle | value (degrees) |
| --- | --- |
| C1-C2-C3 | 111.8 |
| C2-C3-N4 | 114.6 |
| C2-C3-C17 | 122.8 |
| N4-C3-C17 | 122.3 |
| C3-N4-C5 | 120.1 |
| N4-C5-C6 | 122.2 |
| C5-C6-C7 | 118.5 |
| C6-C7-S8 | 116.0 |
| C6-C7-C17 | 120.5 |
| S8-C7-C17 | 123.4 |
| C7-S8-O9 | 107.9 |
| C7-S8-O10 | 109.0 |
| C7-S8-C11 | 103.0 |
| O9-S8-O10 | 119.4 |

## CCc1nccc2c[nH]cc12

| bond | length (Å) |
| --- | --- |
| C1-C2 | 1.529 |
| C2-C3 | 1.500 |
| C3:N4 | 1.309 |
| N4:C5 | 1.376 |
| C5:C6 | 1.364 |
| C6:C7 | 1.419 |
| C7:C8 | 1.385 |
| C8:N9 | 1.368 |
| N9:C10 | 1.361 |
| C10:C11 | 1.389 |
| C11:C3 | 1.426 |
| C11:C7 | 1.433 |

| angle | value (degrees) |
| --- | --- |
| C1-C2-C3 | 111.1 |
| C2-C3-N4 | 118.1 |
| C2-C3-C11 | 120.7 |
| N4-C3-C11 | 121.1 |
| C3-N4-C5 | 119.1 |
| N4-C5-C6 | 125.2 |
| C5-C6-C7 | 117.2 |
| C6-C7-C8 | 134.8 |
| C6-C7-C11 | 117.9 |
| C8-C7-C11 | 107.3 |
| C7-C8-N9 | 106.7 |
| C8-N9-C10 | 111.9 |
| N9-C10-C11 | 106.6 |
| C10-C11-C3 | 133.1 |

## CCc1nccc2ccc(NCN)cc12

| bond | length (Å) |
| --- | --- |
| C1-C2 | 1.529 |
| C2-C3 | 1.504 |
| C3:N4 | 1.317 |
| N4:C5 | 1.358 |
| C5:C6 | 1.368 |
| C6:C7 | 1.411 |
| C7:C8 | 1.418 |
| C8:C9 | 1.365 |
| C9:C10 | 1.422 |
| C10-N11 | 1.389 |
| N11-C12 | 1.452 |
| C12-N13 | 1.450 |
| C10:C14 | 1.380 |
| C14:C15 | 1.418 |
| C15:C3 | 1.432 |
| C15:C7 | 1.413 |

| angle | value (degrees) |
| --- | --- |
| C1-C2-C3 | 111.7 |
| C2-C3-N4 | 116.1 |
| C2-C3-C15 | 121.2 |
| N4-C3-C15 | 122.6 |
| C3-N4-C5 | 118.9 |
| N4-C5-C6 | 123.5 |
| C5-C6-C7 | 118.9 |
| C6-C7-C8 | 122.9 |
| C6-C7-C15 | 118.4 |
| C8-C7-C15 | 118.7 |
| C7-C8-C9 | 120.7 |
| C8-C9-C10 | 121.2 |
| C9-C10-N11 | 118.0 |
| C9-C10-C14 | 118.9 |